**Binding of pairs of molecules, computed (gas phase, best geometry found, against the relaxed molecules far apart, machine-learned potential, ±0.1 kcal/mol)**

| pair | interaction energy (kcal/mol) | closest contact |
| --- | --- | --- |
| [OH3+] with O=C=O | -15.3 | H···O 1.54 Å |